**Computed acidities of C=CC1CCC([N+](=O)[O-])CC1c1ccccc1 (gas phase, 298.15 K, ±3 kJ/mol)**

| ion formed | atom | deprotonation enthalpy (kJ/mol) |
| --- | --- | --- |
| C=CC1CC[C-]([N+](=O)[O-])CC1c1ccccc1 | C | 1478.0 |